Bonds broken and formed (calculated, gas phase, 298.15 K, bond dissociation enthalpies in kcal/mol, ±0.7 kcal/mol)

COC(=O)CC=Cc1cccc(C(=O)OC)c1 + N (ammonia) → CN (methylamine) + COC(=O)CC=Cc1cccc(C(=O)O)c1
Broken: C-O in COC(=O)CC=Cc1cccc(C(=O)OC)c1 87.5, N-H in N (ammonia) 107.2
Formed: C-N in CN (methylamine) 84.2, O-H in COC(=O)CC=Cc1cccc(C(=O)O)c1 109.4
ΔH = 194.7 - 193.6 = 1.1 kcal/mol